## Bond dissociation enthalpies (calculated, gas phase, 298.15 K, machine-learned potential, ±0.5 kcal/mol)

### COCC(=O)CC(C)(C)C

| bond | radicals formed | bond dissociation enthalpy (kcal/mol) |
| --- | --- | --- |
| C-C | [CH2]OC + CC(C)(C)C[C]=O | 77.8 |
| C-O | C[O] + [CH2]C(=O)CC(C)(C)C | 78.1 |
| C-C | [CH2]C(=O)COC + C[C](C)C | 79.5 |
| C-O | [CH3] + CC(C)(C)CC(=O)C[O] | 82.6 |
| C-C | COC[C]=O + [CH2]C(C)(C)C | 83.5 |
| C-H | CO[CH]C(=O)CC(C)(C)C + [H] | 83.6 |
| C-C | COCC(=O)C[C](C)C + [CH3] | 86.0 |
| C-H | COCC(=O)[CH]C(C)(C)C + [H] | 91.6 |
| C-H | [CH2]OCC(=O)CC(C)(C)C + [H] | 97.1 |
| C-H | [CH2]C(C)(C)CC(=O)COC + [H] | 102.2 |

### COCC(=O)CC(C)C

| bond | radicals formed | bond dissociation enthalpy (kcal/mol) |
| --- | --- | --- |
| C-O | C[O] + [CH2]C(=O)CC(C)C | 78.4 |
| C-C | [CH2]OC + CC(C)C[C]=O | 78.8 |
| C-C | [CH2]C(=O)COC + C[CH]C | 81.6 |
| C-O | [CH3] + CC(C)CC(=O)C[O] | 82.7 |
| C-H | CO[CH]C(=O)CC(C)C + [H] | 84.2 |
| C-C | COC[C]=O + [CH2]C(C)C | 84.2 |
| C-C | C[CH]CC(=O)COC + [CH3] | 88.4 |
| C-H | COCC(=O)[CH]C(C)C + [H] | 91.3 |
| C-H | COCC(=O)C[C](C)C + [H] | 96.6 |
| C-H | [CH2]OCC(=O)CC(C)C + [H] | 96.8 |
| C-H | [CH2]C(C)CC(=O)COC + [H] | 101.8 |

### COCC(=O)CC(F)(F)F

| bond | radicals formed | bond dissociation enthalpy (kcal/mol) |
| --- | --- | --- |
| C-O | C[O] + [CH2]C(=O)CC(F)(F)F | 77.8 |
| C-C | [CH2]OC + O=[C]CC(F)(F)F | 79.7 |
| C-H | CO[CH]C(=O)CC(F)(F)F + [H] | 83.1 |
| C-C | COC[C]=O + [CH2]C(F)(F)F | 83.3 |
| C-O | [CH3] + [O]CC(=O)CC(F)(F)F | 84.1 |
| C-C | [CH2]C(=O)COC + F[C](F)F | 91.0 |
| C-H | [CH2]OCC(=O)CC(F)(F)F + [H] | 97.4 |
| C-H | COCC(=O)[CH]C(F)(F)F + [H] | 97.5 |
| C-F | COCC(=O)C[C](F)F + [F] | 126.4 |

### COCC(=O)CCN

| bond | radicals formed | bond dissociation enthalpy (kcal/mol) |
| --- | --- | --- |
| C-C | [CH2]C(=O)COC + [CH2]N | 77.3 |
| C-O | C[O] + [CH2]C(=O)CCN | 78.3 |
| C-C | [CH2]OC + NCC[C]=O | 79.5 |
| C-O | [CH3] + NCCC(=O)C[O] | 83.3 |
| C-H | CO[CH]C(=O)CCN + [H] | 84.1 |
| C-C | COC[C]=O + [CH2]CN | 85.6 |
| C-N | [CH2]CC(=O)COC + [NH2] | 86.6 |
| C-H | COCC(=O)C[CH]N + [H] | 92.0 |
| C-H | COCC(=O)[CH]CN + [H] | 93.7 |
| C-H | [CH2]OCC(=O)CCN + [H] | 96.8 |
| N-H | COCC(=O)CC[NH] + [H] | 101.0 |

### COCC(=O)COP(=O)(O)O

| bond | radicals formed | bond dissociation enthalpy (kcal/mol) |
| --- | --- | --- |
| C-O | C[O] + [CH2]C(=O)COP(=O)(O)O | 78.7 |
| C-C | [CH2]OC + O=[C]COP(=O)(O)O | 82.9 |
| C-H | CO[CH]C(=O)COP(=O)(O)O + [H] | 83.2 |
| C-O | [CH3] + [O]CC(=O)COP(=O)(O)O | 84.9 |
| C-C | COC[C]=O + [CH2]OP(=O)(O)O | 86.6 |
| C-O | [CH2]C(=O)COC + [O]P(=O)(O)O | 88.5 |
| C-H | COCC(=O)[CH]OP(=O)(O)O + [H] | 89.0 |
| C-H | [CH2]OCC(=O)COP(=O)(O)O + [H] | 97.5 |
| O-P | COCC(=O)C[O] + O=[P](O)O | 116.6 |
| O-H | COCC(=O)COP([O])(=O)O + [H] | 117.1 |
| O-P | COCC(=O)CO[P](=O)O + [OH] | 125.5 |

### COCC(=O)CS(C)(=O)=O

| bond | radicals formed | bond dissociation enthalpy (kcal/mol) |
| --- | --- | --- |
| C-S | [CH2]C(=O)COC + C[S](=O)=O | 64.4 |
| C-S | COCC(=O)C[S](=O)=O + [CH3] | 73.7 |
| C-O | C[O] + [CH2]C(=O)CS(C)(=O)=O | 78.1 |
| C-C | [CH2]OC + CS(=O)(=O)C[C]=O | 82.5 |
| C-H | CO[CH]C(=O)CS(C)(=O)=O + [H] | 82.8 |
| C-O | [CH3] + CS(=O)(=O)CC(=O)C[O] | 83.8 |
| C-C | COC[C]=O + [CH2]S(C)(=O)=O | 85.9 |
| C-H | [CH2]OCC(=O)CS(C)(=O)=O + [H] | 97.7 |
| C-H | COCC(=O)[CH]S(C)(=O)=O + [H] | 100.5 |
| C-H | [CH2]S(=O)(=O)CC(=O)COC + [H] | 104.6 |

### COCC(=O)C[N+](=O)[O-]

| bond | radicals formed | bond dissociation enthalpy (kcal/mol) |
| --- | --- | --- |
| C-N | [CH2]C(=O)COC + O=[N+][O-] | 51.4 |
| C-O | C[O] + [CH2]C(=O)C[N+](=O)[O-] | 78.5 |
| C-C | COC[C]=O + [CH2][N+](=O)[O-] | 81.0 |
| C-C | [CH2]OC + O=[C]C[N+](=O)[O-] | 81.8 |
| C-H | CO[CH]C(=O)C[N+](=O)[O-] + [H] | 83.9 |
| C-O | [CH3] + [O]CC(=O)C[N+](=O)[O-] | 85.1 |
| C-H | COCC(=O)[CH][N+](=O)[O-] + [H] | 96.7 |
| C-H | [CH2]OCC(=O)C[N+](=O)[O-] + [H] | 97.7 |

### COCCC(=O)CC1CO1

| bond | radicals formed | bond dissociation enthalpy (kcal/mol) |
| --- | --- | --- |
| C-C | [CH2]OC + [CH2]C(=O)CC1CO1 | 81.1 |
| C-C | COCC[C]=O + [CH2]C1CO1 | 81.8 |
| C-O | [CH3] + [O]CCC(=O)CC1CO1 | 84.5 |
| C-C | [CH2]COC + O=[C]CC1CO1 | 85.4 |
| C-O | C[O] + [CH2]CC(=O)CC1CO1 | 86.2 |
| C-C | [CH2]C(=O)CCOC + [CH]1CO1 | 90.2 |
| C-H | COCCC(=O)[CH]C1CO1 + [H] | 91.1 |
| C-H | COC[CH]C(=O)CC1CO1 + [H] | 93.2 |
| C-H | CO[CH]CC(=O)CC1CO1 + [H] | 95.0 |
| C-H | [CH2]OCCC(=O)CC1CO1 + [H] | 96.7 |
| C-H | COCCC(=O)C[C]1CO1 + [H] | 102.5 |
| C-H | COCCC(=O)CC1[CH]O1 + [H] | 104.4 |